Bond dissociation enthalpy by substituent, computed (isolated molecules, 298.15 K, from a machine-learned potential, ±0.02 eV)

substituent: molecule; product; bond dissociation enthalpy (eV)
dimethylamino: CN(C)CC(=O)NCCO; CN(C)[CH]C(=O)NCCO + [H]; 3.884
mercapto: O=C(CS)NCCO; O=C([CH]S)NCCO + [H]; 3.923
cyano: N#CCC(=O)NCCO; N#C[CH]C(=O)NCCO + [H]; 3.981
methyl: CCC(=O)NCCO; C[CH]C(=O)NCCO + [H]; 4.050
cyclopropyl: O=C(CC1CC1)NCCO; O=C([CH]C1CC1)NCCO + [H]; 4.052
peroxycarboxy: O=C(CC(=O)OO)NCCO; O=C([CH]C(=O)OO)NCCO + [H]; 4.084
carboxy: O=C(O)CC(=O)NCCO; O=C(O)[CH]C(=O)NCCO + [H]; 4.097
nitro: O=C(C[N+](=O)[O-])NCCO; O=C([CH][N+](=O)[O-])NCCO + [H]; 4.164